Relaxed molecules, computed positions (Å). Atoms in the order of the SMILES, hydrogens last

# Oc1cccc(C(F)(F)F)c1

Positions:
O1 2.024 1.767 1.197
C2 0.991 1.166 0.547
C3 0.137 1.984 -0.187
C4 -0.935 1.424 -0.864
C5 -1.167 0.053 -0.821
C6 -0.308 -0.749 -0.083
C7 -0.507 -2.236 -0.063
F8 -0.063 -2.784 1.075
F9 0.154 -2.836 -1.063
F10 -1.794 -2.571 -0.192
C11 0.774 -0.204 0.603
H12 2.541 1.100 1.656
H13 0.325 3.048 -0.211
H14 -1.598 2.062 -1.430
H15 -2.004 -0.384 -1.344
H16 1.430 -0.842 1.179

# CP(C)[C@@H](CN)CCC#N

Positions:
C1 1.884 -0.283 1.901
P2 0.133 0.236 1.707
C3 -0.670 -1.261 2.406
C4 -0.114 -0.100 -0.104
C5 -1.569 0.176 -0.487
N6 -1.841 1.613 -0.495
C7 0.873 0.728 -0.932
C8 0.603 0.675 -2.438
C9 0.583 -0.697 -2.943
N10 0.563 -1.797 -3.301
H11 2.092 -0.396 2.965
H12 2.084 -1.231 1.400
H13 2.555 0.480 1.512
H14 -1.752 -1.200 2.297
H15 -0.314 -2.174 1.926
H16 -0.450 -1.312 3.473
H17 0.084 -1.164 -0.279
H18 -1.756 -0.209 -1.492
H19 -2.226 -0.391 0.182
H20 -2.811 1.783 -0.717
H21 -1.679 1.996 0.429
H22 0.822 1.775 -0.632
H23 1.887 0.378 -0.742
H24 -0.354 1.146 -2.658
H25 1.372 1.227 -2.979

# NC(=O)N1C=CNC=C1

Positions:
N1 0.022 1.401 -2.287
C2 0.769 1.296 -1.124
O3 1.747 1.986 -0.907
N4 0.345 0.320 -0.258
C5 -0.634 -0.655 -0.558
C6 -1.198 -1.351 0.433
N7 -0.858 -1.108 1.773
C8 0.429 -0.549 1.949
C9 1.015 0.150 0.977
H10 -0.967 1.233 -2.208
H11 0.252 2.241 -2.789
H12 -0.836 -0.864 -1.595
H13 -1.914 -2.132 0.235
H14 -1.062 -1.872 2.393
H15 0.908 -0.709 2.900
H16 1.981 0.614 1.063

# CC#CCOOC(C)=O

Positions:
C1 -0.534 3.045 1.800
C2 -0.818 2.026 0.794
C3 -1.045 1.193 -0.046
C4 -1.343 0.177 -1.051
O5 -0.239 -0.121 -1.904
O6 0.803 -0.684 -1.088
C7 0.645 -2.036 -0.956
C8 1.796 -2.571 -0.155
O9 -0.281 -2.658 -1.385
H10 -1.216 3.886 1.697
H11 0.483 3.415 1.687
H12 -0.640 2.639 2.804
H13 -1.710 -0.741 -0.593
H14 -2.092 0.535 -1.756
H15 1.856 -3.642 -0.314
H16 2.725 -2.086 -0.437
H17 1.612 -2.374 0.900